Computed enthalpies of homolysis (isolated molecules, 298.15 K, some bonds left out, ±2 kJ/mol)

C=CC1NC(Cl)CCC1(C(=O)NCNC)C(=O)OC:

bond	radicals formed	enthalpy of homolysis (kJ/mol)
C-N	[CH2]NC(=O)C1(C(=O)OC)CCC(Cl)NC1C=C + C[NH]	326.7
C-C	C=CC1NC(Cl)CC[C]1C(=O)OC + CNCN[C]=O	329.9
C-N	C=CC1NC(Cl)CCC1(C(=O)NC[NH])C(=O)OC + methyl radical, [CH3]	345.6
C-Cl	C=CC1N[CH]CCC1(C(=O)NCNC)C(=O)OC + chlorine atom, [Cl]	348.5
C-O	C=CC1NC(Cl)CCC1(C([O])=O)C(=O)NCNC + methyl radical, [CH3]	365.8
C-C	C=CC1NC(Cl)CC[C]1C(=O)NCNC + CO[C]=O	367.8
C-H	C=C[C]1NC(Cl)CCC1(C(=O)NCNC)C(=O)OC + hydrogen atom, [H]	371.2
C-H	C=CC1NC(Cl)CCC1(C(=O)N[CH]NC)C(=O)OC + hydrogen atom, [H]	373.4
C-N	C=CC1NC(Cl)CCC1(C([NH])=O)C(=O)OC + [CH2]NC	386.7
C-H	[CH2]NCNC(=O)C1(C(=O)OC)CCC(Cl)NC1C=C + hydrogen atom, [H]	387.8
N-H	C=CC1NC(Cl)CCC1(C(=O)NC[N]C)C(=O)OC + hydrogen atom, [H]	399.2
C-C	vinyl radical, [CH]=C + CNCNC(=O)C1(C(=O)OC)[CH]NC(Cl)CC1	403.7
C-H	C=CC1NC(Cl)[CH]CC1(C(=O)NCNC)C(=O)OC + hydrogen atom, [H]	405.7
C-N	C=CC1NC(Cl)CCC1([C]=O)C(=O)OC + CNC[NH]	413.5
C-O	C=CC1NC(Cl)CCC1([C]=O)C(=O)NCNC + methoxy radical, C[O]	417.0
C-H	[CH2]OC(=O)C1(C(=O)NCNC)CCC(Cl)NC1C=C + hydrogen atom, [H]	417.5
C-H	C=CC1NC(Cl)C[CH]C1(C(=O)NCNC)C(=O)OC + hydrogen atom, [H]	420.5
N-H	C=CC1[N]C(Cl)CCC1(C(=O)NCNC)C(=O)OC + hydrogen atom, [H]	423.2
C-H	C=[C]C1NC(Cl)CCC1(C(=O)NCNC)C(=O)OC + hydrogen atom, [H]	459.5
N-H	C=CC1NC(Cl)CCC1(C(=O)[N]CNC)C(=O)OC + hydrogen atom, [H]	461.7
C-H	[CH]=CC1NC(Cl)CCC1(C(=O)NCNC)C(=O)OC + hydrogen atom, [H]	466.5

COC(=O)c1cc(CO)ccc1C(N)=O:

bond	radicals formed	enthalpy of homolysis (kJ/mol)
C-O	[CH2]c1ccc(C(N)=O)c(C(=O)OC)c1 + hydroxyl radical, [OH]	341.4
C-H	COC(=O)c1cc([CH]O)ccc1C(N)=O + hydrogen atom, [H]	344.8
C-O	methyl radical, [CH3] + NC(=O)c1ccc(CO)cc1C([O])=O	370.9
C-N	COC(=O)c1cc(CO)ccc1[C]=O + amino radical, [NH2]	407.1
C-C	COC(=O)c1[c]ccc(CO)c1 + N[C]=O	408.4
C-H	[CH2]OC(=O)c1cc(CO)ccc1C(N)=O + hydrogen atom, [H]	417.5
C-C	COC(=O)c1c[c]ccc1C(N)=O + [CH2]O	417.5
C-O	methoxy radical, C[O] + NC(=O)c1ccc(CO)cc1[C]=O	420.3
O-H	COC(=O)c1cc(C[O])ccc1C(N)=O + hydrogen atom, [H]	439.5
C-C	CO[C]=O + NC(=O)c1[c]cc(CO)cc1	443.4
N-H	COC(=O)c1cc(CO)ccc1C([NH])=O + hydrogen atom, [H]	467.5
C-H	COC(=O)c1cc(CO)c[c]c1C(N)=O + hydrogen atom, [H]	470.6
C-H	COC(=O)c1cc(CO)[c]cc1C(N)=O + hydrogen atom, [H]	471.7
C-H	COC(=O)c1[c]c(CO)ccc1C(N)=O + hydrogen atom, [H]	476.4

CC(=O)Nc1cccc(C(=O)CC(F)(F)F)c1:

bond	radicals formed	enthalpy of homolysis (kJ/mol)
C-C	CC(=O)Nc1cccc([C]=O)c1 + [CH2]C(F)(F)F	350.9
C-N	acetyl radical, C[C]=O + [NH]c1cccc(C(=O)CC(F)(F)F)c1	352.3
C-C	methyl radical, [CH3] + O=[C]Nc1cccc(C(=O)CC(F)(F)F)c1	371.0
C-C	[CH2]C(=O)c1cccc(NC(C)=O)c1 + F[C](F)F	383.8
N-H	CC(=O)[N]c1cccc(C(=O)CC(F)(F)F)c1 + hydrogen atom, [H]	408.7
C-H	[CH2]C(=O)Nc1cccc(C(=O)CC(F)(F)F)c1 + hydrogen atom, [H]	410.4
C-H	CC(=O)Nc1cccc(C(=O)[CH]C(F)(F)F)c1 + hydrogen atom, [H]	411.4
C-C	CC(=O)Nc1c[c]ccc1 + O=[C]CC(F)(F)F	413.9
C-N	CC([NH])=O + O=C(CC(F)(F)F)c1c[c]ccc1	463.0
C-H	CC(=O)Nc1[c]c(C(=O)CC(F)(F)F)ccc1 + hydrogen atom, [H]	466.4
C-H	CC(=O)Nc1cc[c]c(C(=O)CC(F)(F)F)c1 + hydrogen atom, [H]	471.0
C-H	CC(=O)Nc1c[c]cc(C(=O)CC(F)(F)F)c1 + hydrogen atom, [H]	472.9
C-H	CC(=O)Nc1[c]ccc(C(=O)CC(F)(F)F)c1 + hydrogen atom, [H]	473.6
C-F	CC(=O)Nc1cccc(C(=O)C[C](F)F)c1 + fluorine atom, [F]	529.0

C#CCC(N)(C#N)Cc1cccs1:

bond	radicals formed	enthalpy of homolysis (kJ/mol)
C-C	C#CC[C](N)C#N + [CH2]c1cccs1	253.9
C-C	C#C[CH2] + N#C[C](N)Cc1cccs1	263.8
C-N	C#CC[C](C#N)Cc1cccs1 + amino radical, [NH2]	335.0
C-H	C#CCC(N)(C#N)[CH]c1cccs1 + hydrogen atom, [H]	373.5
C-H	C#C[CH]C(N)(C#N)Cc1cccs1 + hydrogen atom, [H]	381.3
N-H	C#CCC([NH])(C#N)Cc1cccs1 + hydrogen atom, [H]	434.1
C-C	C#CCC([CH2])(N)C#N + [c]1cccs1	462.1
C-C	C#CC[C](N)Cc1cccs1 + [C]#N	462.8
C-H	C#CCC(N)(C#N)Cc1c[c]cs1 + hydrogen atom, [H]	483.8
C-H	C#CCC(N)(C#N)Cc1[c]ccs1 + hydrogen atom, [H]	485.6
C-H	C#CCC(N)(C#N)Cc1cc[c]s1 + hydrogen atom, [H]	492.9
C-C	[C]#C + [CH2]C(N)(C#N)Cc1cccs1	528.4
C-H	[C]#CCC(N)(C#N)Cc1cccs1 + hydrogen atom, [H]	559.4

O=Cc1cccc(Cc2ccccc2)c1F:

bond	radicals formed	enthalpy of homolysis (kJ/mol)
C-H	O=Cc1cccc([CH]c2ccccc2)c1F + hydrogen atom, [H]	350.2
C-C	[CH2]c1cccc(C=O)c1F + phenyl radical, [c]1ccccc1	381.1
C-H	O=[C]c1cccc(Cc2ccccc2)c1F + hydrogen atom, [H]	382.8
C-C	O=Cc1ccc[c]c1F + benzyl radical, [CH2]c1ccccc1	392.6
C-C	formyl radical, [CH]=O + Fc1[c]cccc1Cc1ccccc1	416.9
C-H	O=Cc1cccc(Cc2c[c]ccc2)c1F + hydrogen atom, [H]	471.6
C-H	O=Cc1cccc(Cc2[c]cccc2)c1F + hydrogen atom, [H]	471.7
C-H	O=Cc1cccc(Cc2cc[c]cc2)c1F + hydrogen atom, [H]	472.9
C-H	O=Cc1cc[c]c(Cc2ccccc2)c1F + hydrogen atom, [H]	473.3
C-H	O=Cc1c[c]cc(Cc2ccccc2)c1F + hydrogen atom, [H]	474.5
C-H	O=Cc1[c]ccc(Cc2ccccc2)c1F + hydrogen atom, [H]	482.5
C-F	O=Cc1[c]c(Cc2ccccc2)ccc1 + fluorine atom, [F]	525.6

C#CC(O)C(=O)CO:

bond	radicals formed	enthalpy of homolysis (kJ/mol)
C-C	C#C[CH]O + O=[C]CO	290.7
C-H	C#C[C](O)C(=O)CO + hydrogen atom, [H]	300.4
C-O	C#C[CH]C(=O)CO + hydroxyl radical, [OH]	319.1
C-H	C#CC(O)C(=O)[CH]O + hydrogen atom, [H]	335.5
C-C	C#CC(O)[C]=O + [CH2]O	354.0
C-O	C#CC(O)C([CH2])=O + hydroxyl radical, [OH]	368.3
C-C	[C]#C + O=C([CH]O)CO	428.1
O-H	C#CC(O)C(=O)C[O] + hydrogen atom, [H]	451.6
O-H	C#CC([O])C(=O)CO + hydrogen atom, [H]	455.5
C-H	[C]#CC(O)C(=O)CO + hydrogen atom, [H]	559.0

C=CC1CCCC(c2ccccc2)O1:

bond	radicals formed	enthalpy of homolysis (kJ/mol)
C-H	C=C[C]1CCCC(c2ccccc2)O1 + hydrogen atom, [H]	342.1
C-H	C=CC1CCC[C](c2ccccc2)O1 + hydrogen atom, [H]	356.7
C-C	vinyl radical, [CH]=C + [CH]1CCCC(c2ccccc2)O1	411.7
C-H	C=CC1C[CH]CC(c2ccccc2)O1 + hydrogen atom, [H]	414.4
C-C	C=CC1CCC[CH]O1 + phenyl radical, [c]1ccccc1	421.3
C-H	C=CC1CC[CH]C(c2ccccc2)O1 + hydrogen atom, [H]	422.4
C-H	C=CC1[CH]CCC(c2ccccc2)O1 + hydrogen atom, [H]	422.6
C-H	C=[C]C1CCCC(c2ccccc2)O1 + hydrogen atom, [H]	458.7
C-H	[CH]=CC1CCCC(c2ccccc2)O1 + hydrogen atom, [H]	466.8
C-H	C=CC1CCCC(c2[c]cccc2)O1 + hydrogen atom, [H]	470.2
C-H	C=CC1CCCC(c2c[c]ccc2)O1 + hydrogen atom, [H]	471.0
C-H	C=CC1CCCC(c2cc[c]cc2)O1 + hydrogen atom, [H]	472.1

C1OCC2CNCC2S1:

bond	radicals formed	enthalpy of homolysis (kJ/mol)
C-H	[CH]1NCC2COCSC12 + hydrogen atom, [H]	376.6
C-H	C1OCC2CNC[C]2S1 + hydrogen atom, [H]	379.6
C-H	[CH]1OCC2CNCC2S1 + hydrogen atom, [H]	380.4
N-H	C1OCC2C[N]CC2S1 + hydrogen atom, [H]	380.5
C-H	[CH]1NCC2SCOCC12 + hydrogen atom, [H]	380.9
C-H	[CH]1OCSC2CNCC12 + hydrogen atom, [H]	400.6
C-H	C1OC[C]2CNCC2S1 + hydrogen atom, [H]	404.9